Tautomeric equilibria (calculated, gas phase, 298.15 K, ±0.5 kcal/mol)

| tautomer A | tautomer B | ΔH (A to B) (kcal/mol) | ΔG (A to B) (kcal/mol) |
| --- | --- | --- | --- |
| OC1=C(S)CC(Cl)O1 | O=C1OC(Cl)CC1S | -19.0 | -19.1 |
| OC1OC(Cl)CC1=S | O=C1OC(Cl)CC1S | -22.3 | -22.7 |
| OC1OC(Cl)C=C1S | O=C1OC(Cl)CC1S | -19.9 | -19.5 |
| CN(C)c1ncc(OC(F)(F)F)[nH]1 | CN(C)c1nc(OC(F)(F)F)c[nH]1 | -3.2 | -3.1 |
| O=C1CCC(=C(O)O)CC1Cc1ccccc1 | O=C(O)C1CCC(=O)C(Cc2ccccc2)C1 | -24.5 | -23.6 |
| OC1=CCC(=C(O)O)CC1Cc1ccccc1 | O=C(O)C1CCC(=O)C(Cc2ccccc2)C1 | -34.3 | -33.8 |
| O=C(O)C1CC=C(O)C(Cc2ccccc2)C1 | O=C(O)C1CCC(=O)C(Cc2ccccc2)C1 | -10.0 | -9.8 |
| OC(O)=C1CCC(O)=C(Cc2ccccc2)C1 | O=C(O)C1CCC(=O)C(Cc2ccccc2)C1 | -34.1 | -33.1 |
| NS(=O)(=O)c1nnc(Cl)[nH]1 | NS(=O)(=O)c1nc(Cl)n[nH]1 | -4.9 | -4.8 |
| NS(=O)(=O)c1n[nH]c(Cl)n1 | NS(=O)(=O)c1nc(Cl)n[nH]1 | -1.2 | -1.3 |
| CC(O)=NC=C(O)CN(C)C | CC(=O)NCC(=O)CN(C)C | -17.0 | -17.8 |
| CC(O)=NCC(O)=CN(C)C | CC(=O)NCC(=O)CN(C)C | -20.6 | -21.1 |
| C=C(O)NCC(=O)CN(C)C | CC(=O)NCC(=O)CN(C)C | -23.4 | -25.5 |
| CC(=O)NC=C(O)CN(C)C | CC(=O)NCC(=O)CN(C)C | -4.4 | -4.9 |
| COC(C)c1cnc[nH]1 | COC(C)c1c[nH]cn1 | 0.4 | 0.5 |
| C=C(O)OCNC(O)=C(N)C(=O)OC | COC(=O)C(N)C(=O)NCOC(C)=O | -32.8 | -34.3 |
| COC(O)C(=N)C(=O)NCOC(C)=O | COC(=O)C(N)C(=O)NCOC(C)=O | -22.5 | -22.6 |
| C=C(O)OCN=C(O)C(N)C(=O)OC | COC(=O)C(N)C(=O)NCOC(C)=O | -38.8 | -40.0 |
| COC(O)=C(N)C(O)=NCOC(C)=O | COC(=O)C(N)C(=O)NCOC(C)=O | -29.9 | -30.1 |
| O=CC(O)OCC1CCC1 | O=C(CO)OCC1CCC1 | -18.6 | -18.6 |
| OC=C(O)OCC1CCC1 | O=C(CO)OCC1CCC1 | -27.7 | -26.8 |